Effects of one substituent, calculated (isolated molecules, 298.15 K, machine-learned potential, ±2 kJ/mol):

Oxime formation with NO:

{"substituent": "chloromethyl", "molecule": "CC(=O)OCC(=O)CCl", "product": "CC(=O)OCC(CCl)=NO + O", "reaction_enthalpy_kj_per_mol": -47}
{"substituent": "trimethylsilyl", "molecule": "CC(=O)OCC(=O)[Si](C)(C)C", "product": "CC(=O)OCC(=NO)[Si](C)(C)C + O", "reaction_enthalpy_kj_per_mol": -74}
{"substituent": "ethyl", "molecule": "CCC(=O)COC(C)=O", "product": "CCC(COC(C)=O)=NO + O", "reaction_enthalpy_kj_per_mol": -41}
{"substituent": "4-methylphenyl", "molecule": "CC(=O)OCC(=O)c1ccc(C)cc1", "product": "CC(=O)OCC(=NO)c1ccc(C)cc1 + O", "reaction_enthalpy_kj_per_mol": -38}
{"substituent": "carboxymethyl", "molecule": "CC(=O)OCC(=O)CC(=O)O", "product": "CC(=O)OCC(CC(=O)O)=NO + O", "reaction_enthalpy_kj_per_mol": -44}
{"substituent": "aminomethyl", "molecule": "CC(=O)OCC(=O)CN", "product": "CC(=O)OCC(CN)=NO + O", "reaction_enthalpy_kj_per_mol": -38}
{"substituent": "fluoromethyl", "molecule": "CC(=O)OCC(=O)CF", "product": "CC(=O)OCC(CF)=NO + O", "reaction_enthalpy_kj_per_mol": -43}
{"substituent": "H", "molecule": "CC(=O)OCC=O", "product": "CC(=O)OCC=NO + O", "reaction_enthalpy_kj_per_mol": -56}
{"substituent": "4-(trifluoromethyl)phenyl", "molecule": "CC(=O)OCC(=O)c1ccc(C(F)(F)F)cc1", "product": "CC(=O)OCC(=NO)c1ccc(C(F)(F)F)cc1 + O", "reaction_enthalpy_kj_per_mol": -44}
{"substituent": "cyanomethyl", "molecule": "CC(=O)OCC(=O)CC#N", "product": "CC(=O)OCC(CC#N)=NO + O", "reaction_enthalpy_kj_per_mol": -50}
{"substituent": "4-nitrophenyl", "molecule": "CC(=O)OCC(=O)c1ccc([N+](=O)[O-])cc1", "product": "CC(=O)OCC(=NO)c1ccc([N+](=O)[O-])cc1 + O", "reaction_enthalpy_kj_per_mol": -46}

Proton affinity:

{"substituent": "isopropyl", "molecule": "COc1cc(C(C)C)on1", "product": "COc1cc(C(C)C)o[nH+]1", "proton_affinity_kj_per_mol": 901}
{"substituent": "methoxycarbonyl", "molecule": "COC(=O)c1cc(OC)no1", "product": "COC(=O)c1cc(OC)[nH+]o1", "proton_affinity_kj_per_mol": 865}
{"substituent": "methoxy", "molecule": "COc1cc(OC)on1", "product": "COc1cc(OC)o[nH+]1", "proton_affinity_kj_per_mol": 902}
{"substituent": "acetamido", "molecule": "COc1cc(NC(C)=O)on1", "product": "COc1cc(NC(C)=O)o[nH+]1", "proton_affinity_kj_per_mol": 905}
{"substituent": "tert-butyl", "molecule": "COc1cc(C(C)(C)C)on1", "product": "COc1cc(C(C)(C)C)o[nH+]1", "proton_affinity_kj_per_mol": 903}
{"substituent": "aminomethyl", "molecule": "COc1cc(CN)on1", "product": "COc1cc(CN)o[nH+]1", "proton_affinity_kj_per_mol": 900}
{"substituent": "H", "molecule": "COc1ccon1", "product": "COc1cco[nH+]1", "proton_affinity_kj_per_mol": 870}
{"substituent": "ethynyl", "molecule": "C#Cc1cc(OC)no1", "product": "C#Cc1cc(OC)[nH+]o1", "proton_affinity_kj_per_mol": 872}
{"substituent": "phenyl", "molecule": "COc1cc(-c2ccccc2)on1", "product": "COc1cc(-c2ccccc2)o[nH+]1", "proton_affinity_kj_per_mol": 903}
{"substituent": "cyclopropyl", "molecule": "COc1cc(C2CC2)on1", "product": "COc1cc(C2CC2)o[nH+]1", "proton_affinity_kj_per_mol": 906}
{"substituent": "methylsulfonyl", "molecule": "COc1cc(S(C)(=O)=O)on1", "product": "COc1cc(S(C)(=O)=O)o[nH+]1", "proton_affinity_kj_per_mol": 841}
{"substituent": "trifluoromethyl", "molecule": "COc1cc(C(F)(F)F)on1", "product": "COc1cc(C(F)(F)F)o[nH+]1", "proton_affinity_kj_per_mol": 833}
{"substituent": "ethyl", "molecule": "CCc1cc(OC)no1", "product": "CCc1cc(OC)[nH+]o1", "proton_affinity_kj_per_mol": 899}
{"substituent": "mercapto", "molecule": "COc1cc(S)on1", "product": "COc1cc(S)o[nH+]1", "proton_affinity_kj_per_mol": 880}
{"substituent": "acetyl", "molecule": "COc1cc(C(C)=O)on1", "product": "COc1cc(C(C)=O)o[nH+]1", "proton_affinity_kj_per_mol": 859}
{"substituent": "nitro", "molecule": "COc1cc([N+](=O)[O-])on1", "product": "COc1cc([N+](=O)[O-])o[nH+]1", "proton_affinity_kj_per_mol": 810}
{"substituent": "vinyl", "molecule": "C=Cc1cc(OC)no1", "product": "C=Cc1cc(OC)[nH+]o1", "proton_affinity_kj_per_mol": 890}
{"substituent": "formyl", "molecule": "COc1cc(C=O)on1", "product": "COc1cc(C=O)o[nH+]1", "proton_affinity_kj_per_mol": 845}
{"substituent": "cyano", "molecule": "COc1cc(C#N)on1", "product": "COc1cc(C#N)o[nH+]1", "proton_affinity_kj_per_mol": 818}
{"substituent": "dimethylamino", "molecule": "COc1cc(N(C)C)on1", "product": "COc1cc(N(C)C)o[nH+]1", "proton_affinity_kj_per_mol": 943}
{"substituent": "benzyl", "molecule": "COc1cc(Cc2ccccc2)on1", "product": "COc1cc(Cc2ccccc2)o[nH+]1", "proton_affinity_kj_per_mol": 907}
{"substituent": "methylthio", "molecule": "COc1cc(SC)on1", "product": "COc1cc(SC)o[nH+]1", "proton_affinity_kj_per_mol": 898}
{"substituent": "bromo", "molecule": "COc1cc(Br)on1", "product": "COc1cc(Br)o[nH+]1", "proton_affinity_kj_per_mol": 861}
{"substituent": "hydroxy", "molecule": "COc1cc(O)on1", "product": "COc1cc(O)o[nH+]1", "proton_affinity_kj_per_mol": 882}
{"substituent": "carbamoyl", "molecule": "COc1cc(C(N)=O)on1", "product": "COc1cc(C(N)=O)o[nH+]1", "proton_affinity_kj_per_mol": 858}
{"substituent": "acetoxy", "molecule": "COc1cc(OC(C)=O)on1", "product": "COc1cc(OC(C)=O)o[nH+]1", "proton_affinity_kj_per_mol": 892}
{"substituent": "methyl", "molecule": "COc1cc(C)on1", "product": "COc1cc(C)o[nH+]1", "proton_affinity_kj_per_mol": 893}
{"substituent": "fluoro", "molecule": "COc1cc(F)on1", "product": "COc1cc(F)o[nH+]1", "proton_affinity_kj_per_mol": 849}
{"substituent": "carboxy", "molecule": "COc1cc(C(=O)O)on1", "product": "COc1cc(C(=O)O)o[nH+]1", "proton_affinity_kj_per_mol": 854}
{"substituent": "amino", "molecule": "COc1cc(N)on1", "product": "COc1cc(N)o[nH+]1", "proton_affinity_kj_per_mol": 918}
{"substituent": "hydroxymethyl", "molecule": "COc1cc(CO)on1", "product": "COc1cc(CO)o[nH+]1", "proton_affinity_kj_per_mol": 894}
{"substituent": "chloro", "molecule": "COc1cc(Cl)on1", "product": "COc1cc(Cl)o[nH+]1", "proton_affinity_kj_per_mol": 858}

{"substituent": "methoxycarbonyl", "molecule": "COC(=O)N1CC(c2ccccc2)CC1=O", "product": "COC(=O)N1CC(c2ccccc2)CC1=[OH+]", "proton_affinity_kj_per_mol": 917}
{"substituent": "formyl", "molecule": "O=CN1CC(c2ccccc2)CC1=O", "product": "O=CN1CC(c2ccccc2)CC1=[OH+]", "proton_affinity_kj_per_mol": 864}
{"substituent": "methyl", "molecule": "CN1CC(c2ccccc2)CC1=O", "product": "CN1CC(c2ccccc2)CC1=[OH+]", "proton_affinity_kj_per_mol": 917}
{"substituent": "hydroxy", "molecule": "O=C1CC(c2ccccc2)CN1O", "product": "ON1CC(c2ccccc2)CC1=[OH+]", "proton_affinity_kj_per_mol": 889}
{"substituent": "amino", "molecule": "NN1CC(c2ccccc2)CC1=O", "product": "NN1CC(c2ccccc2)CC1=[OH+]", "proton_affinity_kj_per_mol": 917}
{"substituent": "carbamoyl", "molecule": "NC(=O)N1CC(c2ccccc2)CC1=O", "product": "NC(=O)N1CC(c2ccccc2)CC1=[OH+]", "proton_affinity_kj_per_mol": 891}
{"substituent": "cyclopropyl", "molecule": "O=C1CC(c2ccccc2)CN1C1CC1", "product": "[OH+]=C1CC(c2ccccc2)CN1C1CC1", "proton_affinity_kj_per_mol": 926}
{"substituent": "chloro", "molecule": "O=C1CC(c2ccccc2)CN1Cl", "product": "[OH+]=C1CC(c2ccccc2)CN1Cl", "proton_affinity_kj_per_mol": 880}
{"substituent": "methylsulfonyl", "molecule": "CS(=O)(=O)N1CC(c2ccccc2)CC1=O", "product": "CS(=O)(=O)N1CC(c2ccccc2)CC1=[OH+]", "proton_affinity_kj_per_mol": 884}
{"substituent": "acetyl", "molecule": "CC(=O)N1CC(c2ccccc2)CC1=O", "product": "CC(=O)N1CC(c2ccccc2)CC1=[OH+]", "proton_affinity_kj_per_mol": 893}
{"substituent": "trifluoromethyl", "molecule": "O=C1CC(c2ccccc2)CN1C(F)(F)F", "product": "[OH+]=C1CC(c2ccccc2)CN1C(F)(F)F", "proton_affinity_kj_per_mol": 853}
{"substituent": "bromo", "molecule": "O=C1CC(c2ccccc2)CN1Br", "product": "[OH+]=C1CC(c2ccccc2)CN1Br", "proton_affinity_kj_per_mol": 885}
{"substituent": "H", "molecule": "O=C1CC(c2ccccc2)CN1", "product": "[OH+]=C1CC(c2ccccc2)CN1", "proton_affinity_kj_per_mol": 899}
{"substituent": "aminomethyl", "molecule": "NCN1CC(c2ccccc2)CC1=O", "product": "NCN1CC(c2ccccc2)CC1=[OH+]", "proton_affinity_kj_per_mol": 944}
{"substituent": "acetamido", "molecule": "CC(=O)NN1CC(c2ccccc2)CC1=O", "product": "CC(=O)NN1CC(c2ccccc2)CC1=[OH+]", "proton_affinity_kj_per_mol": 911}
{"substituent": "methoxy", "molecule": "CON1CC(c2ccccc2)CC1=O", "product": "CON1CC(c2ccccc2)CC1=[OH+]", "proton_affinity_kj_per_mol": 912}
{"substituent": "ethyl", "molecule": "CCN1CC(c2ccccc2)CC1=O", "product": "CCN1CC(c2ccccc2)CC1=[OH+]", "proton_affinity_kj_per_mol": 923}
{"substituent": "carboxy", "molecule": "O=C(O)N1CC(c2ccccc2)CC1=O", "product": "O=C(O)N1CC(c2ccccc2)CC1=[OH+]", "proton_affinity_kj_per_mol": 871}
{"substituent": "vinyl", "molecule": "C=CN1CC(c2ccccc2)CC1=O", "product": "C=CN1CC(c2ccccc2)CC1=[OH+]", "proton_affinity_kj_per_mol": 899}
{"substituent": "isopropyl", "molecule": "CC(C)N1CC(c2ccccc2)CC1=O", "product": "CC(C)N1CC(c2ccccc2)CC1=[OH+]", "proton_affinity_kj_per_mol": 929}
{"substituent": "hydroxymethyl", "molecule": "O=C1CC(c2ccccc2)CN1CO", "product": "OCN1CC(c2ccccc2)CC1=[OH+]", "proton_affinity_kj_per_mol": 905}
{"substituent": "tert-butyl", "molecule": "CC(C)(C)N1CC(c2ccccc2)CC1=O", "product": "CC(C)(C)N1CC(c2ccccc2)CC1=[OH+]", "proton_affinity_kj_per_mol": 929}
{"substituent": "fluoro", "molecule": "O=C1CC(c2ccccc2)CN1F", "product": "[OH+]=C1CC(c2ccccc2)CN1F", "proton_affinity_kj_per_mol": 865}
{"substituent": "acetoxy", "molecule": "CC(=O)ON1CC(c2ccccc2)CC1=O", "product": "CC(=O)ON1CC(c2ccccc2)CC1=[OH+]", "proton_affinity_kj_per_mol": 899}
{"substituent": "ethynyl", "molecule": "C#CN1CC(c2ccccc2)CC1=O", "product": "C#CN1CC(c2ccccc2)CC1=[OH+]", "proton_affinity_kj_per_mol": 884}
{"substituent": "mercapto", "molecule": "O=C1CC(c2ccccc2)CN1S", "product": "[OH+]=C1CC(c2ccccc2)CN1S", "proton_affinity_kj_per_mol": 900}
{"substituent": "dimethylamino", "molecule": "CN(C)N1CC(c2ccccc2)CC1=O", "product": "CN(C)N1CC(c2ccccc2)CC1=[OH+]", "proton_affinity_kj_per_mol": 943}
{"substituent": "cyano", "molecule": "N#CN1CC(c2ccccc2)CC1=O", "product": "N#CN1CC(c2ccccc2)CC1=[OH+]", "proton_affinity_kj_per_mol": 824}
{"substituent": "phenyl", "molecule": "O=C1CC(c2ccccc2)CN1c1ccccc1", "product": "[OH+]=C1CC(c2ccccc2)CN1c1ccccc1", "proton_affinity_kj_per_mol": 919}
{"substituent": "nitro", "molecule": "O=C1CC(c2ccccc2)CN1[N+](=O)[O-]", "product": "O=[N+]([O-])N1CC(c2ccccc2)CC1=[OH+]", "proton_affinity_kj_per_mol": 854}
{"substituent": "methylthio", "molecule": "CSN1CC(c2ccccc2)CC1=O", "product": "CSN1CC(c2ccccc2)CC1=[OH+]", "proton_affinity_kj_per_mol": 913}